Enthalpies of isomers, computed (isolated molecules, 298.15 K)

C3H5ClO2 (±0.007 eV)

isomer: relative enthalpy (eV)
- O[C@@H]1O[C@H]1CCl: 0.000
- O[C@@H]1O[C@@H]1CCl: 0.000

C14H17N3O2 (±0.04 eV)

- C[C@@H]1NCCC[C@H]1OC(=O)c1cccc2nc[nH]c12: 0.000
- N#Cc1cncc(C(=O)OC2CCCCCCC2)n1: 1.703
- CC(=O)c1cccc(N(c2ncon2)C(C)(C)C)c1: 2.143
- C=Cc1cc(OCC)nn1CNc1cccc(O)c1: 2.423
- CC[C@@H](OCCc1cccc(O)c1)c1cncnn1: 2.504
- CC(C)(C)c1c(CO)noc1/C=N/c1ccccn1: 2.905
- COc1ccccc1CC[C@@H](OC)c1cnncn1: 3.063
- Cc1cnnc(C#C[C@@]23CCC[C@@H]2[C@@H](NO)OC3)c1: 5.305

C8H13NOS (±0.009 eV)

- C=C/C=C(\C(=O)SC)N(C)C: 0.000
- C=C/C=C(/C(=O)SC)N(C)C: 0.066

C4H10OSSi (±0.014 eV)

- CCSC(=O)C[SiH3]: 0.000
- CSCC(=O)C[SiH3]: 0.360
- CS/C=C\[C@@H](O)[SiH3]: 1.277

C6H12OSi (±0.008 eV)

- C=C([SiH3])CO/C=C\C: 0.000
- C=C([SiH3])CO/C=C/C: 0.009

C12H19F3N2O (±0.012 eV)

- CCO/N=C/N1CC[C@@H]2CCCC[C@@]21C(F)(F)F: 0.000
- CCO/N=C\N1CC[C@@H]2CCCC[C@@]21C(F)(F)F: 0.144
- CCO/N=C/N1CC[C@@H]2CCCC[C@]21C(F)(F)F: 0.243
- CCO/N=C\N1CC[C@@H]2CCCC[C@]21C(F)(F)F: 0.323

C7H10BrN (±0.008 eV)

- C#C[C@@H]1CCC[C@@H](Br)N1: 0.000
- C#C[C@@H]1CCC[C@H](Br)N1: 0.293

C8H11Br (±0.008 eV)

- C=C(Br)/C=C/C1CCC1: 0.000
- C=C(Br)/C=C\C1CCC1: 0.144